# Enthalpies of homolysis (calculated, gas phase, 298.15 K, machine-learned potential, ±2 kJ/mol)

## CC(=CP(C)C)B(O)O

bond: radicals formed | enthalpy of homolysis (kJ/mol)
C-P: C[P]C=C(C)B(O)O + [CH3] (methyl radical) | 297
C-P: [CH]=C(C)B(O)O + C[P]C | 355
C-H: [CH2]C(=CP(C)C)B(O)O + [H] (hydrogen atom) | 366
C-C: [CH3] (methyl radical) + CP(C)C=[C]B(O)O | 391
C-H: [CH2]P(C)C=C(C)B(O)O + [H] (hydrogen atom) | 411
C-H: CC(=[C]P(C)C)B(O)O + [H] (hydrogen atom) | 418
C-B: C[C]=CP(C)C + O[B]O | 470
O-H: CC(=CP(C)C)B([O])O + [H] (hydrogen atom) | 487
B-O: CC([B]O)=CP(C)C + [OH] (hydroxyl radical) | 633

## FC(S)CBr

C-Br: [CH2]C(F)S + [Br] (bromine atom) | 288
C-S: F[CH]CBr + [SH] (sulfanyl radical) | 300
C-C: F[CH]S + [CH2]Br | 363
S-H: FC([S])CBr + [H] (hydrogen atom) | 370
C-H: F[C](S)CBr + [H] (hydrogen atom) | 390
C-H: FC(S)[CH]Br + [H] (hydrogen atom) | 413
C-F: [F] (fluorine atom) + S[CH]CBr | 432

## C#CC1CCC(S)CC1

C-S: C#CC1CC[CH]CC1 + [SH] (sulfanyl radical) | 314
C-H: C#C[C]1CCC(S)CC1 + [H] (hydrogen atom) | 366
S-H: C#CC1CCC([S])CC1 + [H] (hydrogen atom) | 366
C-H: C#CC1CC[C](S)CC1 + [H] (hydrogen atom) | 391
C-H: C#CC1C[CH]C(S)CC1 + [H] (hydrogen atom) | 416
C-H: C#CC1[CH]CC(S)CC1 + [H] (hydrogen atom) | 418
C-C: [C]#C + SC1CC[CH]CC1 | 521
C-H: [C]#CC1CCC(S)CC1 + [H] (hydrogen atom) | 557

## C#CC1CC(SC)CO1

C-S: C#CC1C[CH]CO1 + C[S] | 295
C-S: C#CC1CC([S])CO1 + [CH3] (methyl radical) | 311
C-H: C#C[C]1CC(SC)CO1 + [H] (hydrogen atom) | 344
C-H: C#CC1C[C](SC)CO1 + [H] (hydrogen atom) | 383
C-H: C#CC1CC(SC)[CH]O1 + [H] (hydrogen atom) | 386
C-H: C#CC1CC(S[CH2])CO1 + [H] (hydrogen atom) | 391
C-H: C#CC1[CH]C(SC)CO1 + [H] (hydrogen atom) | 409
C-C: [C]#C + CSC1C[CH]OC1 | 493
C-H: [C]#CC1CC(SC)CO1 + [H] (hydrogen atom) | 555